## Computed geometry and vibrations (isolated molecules, Å, at the energy minimum)

### C#CC/C=C\C=C/Cc1ccccc1, C14H14

Frequencies (harmonic, cm-1): 12, 20, 28, 36, 123, 136, 182, 201, 256, 314, 330, 360, 410, 442, 467, 517, 520, 601, 628, 642, 644, 653, 710, 731, 754, 797, 844, 860, 919, 928, 935, 953, 974, 982, 988, 1005, 1009, 1018, 1047, 1051, 1099, 1131, 1172, 1200, 1210, 1223, 1238, 1266, 1294, 1306, 1324, 1339, 1366, 1397, 1471, 1475, 1485, 1493, 1532, 1633, 1648, 1654, 1705, 2178, 3036, 3048, 3093, 3108, 3153, 3163, 3171, 3173, 3178, 3185, 3186, 3195, 3207, 3466
Zero-point energy: 146.1 kcal/mol
Entropy at 298.15 K (vibrations below 60 cm^-1 counted as 60): 487.6 J/(mol K)
Rotational constants (GHz): 1.584, 0.251, 0.225

28
C#CC/C=C\C=C/Cc1ccccc1
C 1.69 0.08 -0.12
H 0.04 -2.00 -0.64
H 2.33 2.83 5.46
C -2.12 -1.07 -2.78
H 0.30 -1.87 -2.37
C 1.04 -0.21 -1.26
C 3.19 0.73 2.51
C -1.36 -0.74 -1.66
C -3.95 0.27 -1.97
H -3.62 1.25 -0.09
H 3.30 1.36 1.63
C 2.86 1.56 3.66
H 4.17 0.27 2.68
C 1.52 -0.63 1.15
H 1.23 0.42 -2.12
C 0.03 -1.30 -1.47
C 2.57 2.23 4.62
H -1.70 -1.72 -3.54
C -3.41 -0.56 -2.94
H 1.94 -0.95 3.17
H 2.37 0.91 -0.14
H -4.95 0.67 -2.09
C -3.20 0.60 -0.84
C 2.16 -0.35 2.29
H 0.82 -1.45 1.17
H -3.99 -0.82 -3.82
C -1.92 0.10 -0.69
H -1.33 0.37 0.17

### C#CC/C=C\C=C\Cc1ccccc1, C14H14

Frequencies (harmonic, cm-1): 19, 24, 35, 49, 123, 138, 162, 209, 254, 301, 324, 335, 402, 411, 462, 502, 534, 600, 629, 643, 648, 651, 712, 730, 770, 822, 825, 860, 926, 931, 954, 957, 975, 987, 1004, 1005, 1012, 1017, 1022, 1051, 1099, 1144, 1172, 1198, 1201, 1224, 1234, 1264, 1295, 1318, 1334, 1347, 1362, 1370, 1443, 1476, 1482, 1488, 1534, 1633, 1654, 1662, 1712, 2176, 3022, 3040, 3057, 3106, 3136, 3148, 3170, 3171, 3175, 3179, 3186, 3195, 3207, 3464
Zero-point energy: 146.0 kcal/mol
Entropy at 298.15 K (vibrations below 60 cm^-1 counted as 60): 488.8 J/(mol K)
Rotational constants (GHz): 0.929, 0.372, 0.303

28
C#CC/C=C\C=C\Cc1ccccc1
H 0.25 2.51 1.37
H -0.88 3.73 -0.45
H -3.03 2.90 -1.36
C 2.48 -1.04 -2.95
C -2.54 2.36 -0.56
H 4.14 -0.06 -4.15
H 2.14 -2.60 1.13
C 1.65 -2.05 0.34
H 0.95 -1.39 2.82
H 0.00 0.91 3.24
C -1.25 0.99 1.51
C 1.99 -2.34 -0.92
C -0.54 0.22 2.59
H -1.27 -0.29 3.23
H -2.90 -0.38 1.40
C 1.43 -1.68 -2.16
C -2.46 0.53 0.99
H -4.04 0.84 -0.42
C -1.33 2.83 -0.05
C 0.69 -1.05 0.77
H 0.67 -0.95 -1.91
C 3.36 -0.53 -3.59
H 0.17 -0.47 0.02
C 0.43 -0.81 2.06
H 2.74 -3.10 -1.10
C -3.10 1.21 -0.03
H 0.94 -2.44 -2.78
C -0.70 2.15 0.98

### CSc1nccnc1S(=O)(=O)[C@]1(SC)CC[C@@H](N)S1, C10H15N3O2S4

Frequencies (harmonic, cm-1): 26, 39, 57, 60, 98, 110, 131, 143, 145, 166, 171, 202, 205, 217, 222, 254, 262, 264, 285, 305, 313, 342, 366, 385, 426, 453, 465, 479, 505, 543, 572, 580, 607, 647, 673, 731, 739, 741, 785, 824, 826, 867, 876, 887, 935, 977, 979, 984, 986, 991, 1007, 1054, 1070, 1070, 1087, 1112, 1158, 1184, 1195, 1202, 1232, 1246, 1259, 1282, 1346, 1351, 1357, 1362, 1374, 1381, 1418, 1455, 1464, 1465, 1480, 1488, 1491, 1499, 1558, 1585, 1671, 3051, 3055, 3059, 3077, 3106, 3122, 3141, 3147, 3155, 3166, 3174, 3182, 3205, 3506, 3591
Zero-point energy: 160.8 kcal/mol
Entropy at 298.15 K (vibrations below 60 cm^-1 counted as 60): 610.5 J/(mol K)
Rotational constants (GHz): 0.525, 0.209, 0.184

34
CSc1nccnc1S(=O)(=O)[C@]1(SC)CC[C@@H](N)S1
H -3.66 -2.16 0.61
S 0.76 -1.23 -0.99
C -0.38 -1.14 0.42
C -1.37 2.90 -1.38
C -0.08 1.68 0.04
C 3.65 3.13 -0.83
H 2.23 -2.64 0.27
N 0.97 3.32 -1.32
H -2.35 3.11 -1.78
H 3.38 4.16 -0.66
S -0.18 -2.45 1.66
C -1.93 -3.06 1.51
H 3.03 -1.75 -1.05
N -2.11 -4.21 0.67
C -1.83 -1.22 -0.10
C 2.33 -1.67 -0.22
H 3.51 2.88 -1.88
C 1.08 2.36 -0.39
S 2.69 2.03 0.22
H -2.23 -3.32 2.52
C -2.68 -1.85 0.99
O -1.25 0.69 2.15
H -2.19 -0.23 -0.39
S -0.11 0.42 1.33
H -0.31 4.35 -2.56
H 2.66 -0.91 0.47
H -1.75 -4.04 -0.26
H -1.82 -1.85 -0.99
N -1.28 1.95 -0.45
H -2.82 -1.13 1.80
C -0.24 3.58 -1.81
O 1.21 0.38 1.90
H 4.68 2.95 -0.54
H -1.60 -5.01 1.03

### C#C[C@]1(N)O[C@H](C(F)(F)S(C)(=O)=O)[C@H]2CC[C@H](C(N)=O)[C@@H]21, C12H16F2N2O4S

Frequencies (harmonic, cm-1): 28, 33, 50, 74, 82, 92, 130, 130, 144, 172, 188, 197, 204, 217, 239, 248, 272, 290, 309, 324, 345, 368, 392, 421, 444, 452, 472, 482, 522, 530, 557, 569, 588, 603, 608, 621, 652, 664, 674, 677, 729, 760, 796, 827, 847, 866, 887, 932, 943, 966, 971, 976, 1000, 1018, 1051, 1066, 1078, 1112, 1134, 1137, 1158, 1166, 1180, 1196, 1219, 1234, 1267, 1272, 1288, 1302, 1303, 1326, 1336, 1352, 1365, 1371, 1381, 1391, 1394, 1428, 1438, 1456, 1465, 1500, 1514, 1651, 1663, 1772, 2181, 2996, 3039, 3052, 3065, 3067, 3070, 3074, 3124, 3141, 3170, 3192, 3460, 3507, 3544, 3598, 3676
Zero-point energy: 179.4 kcal/mol
Entropy at 298.15 K (vibrations below 60 cm^-1 counted as 60): 613.6 J/(mol K)
Rotational constants (GHz): 0.544, 0.211, 0.188

37
C#C[C@]1(N)O[C@H](C(F)(F)S(C)(=O)=O)[C@H]2CC[C@H](C(N)=O)[C@@H]21
C -0.67 -0.26 -3.16
H -1.23 2.78 -2.22
C 0.76 0.48 -1.15
H -1.71 2.13 0.38
N 0.25 -0.92 -3.92
H -0.11 2.75 -0.05
C -0.17 0.60 0.04
C 1.47 -0.83 -0.86
S -0.99 0.67 3.24
O -1.85 -0.56 -3.16
H -2.13 1.32 -1.85
H 3.13 -1.86 -1.36
O 1.75 -0.65 0.57
H 0.54 1.46 -3.06
H -0.70 -3.85 -1.16
H -0.33 -0.24 5.31
H 1.54 1.24 -1.03
C -0.09 0.90 -2.37
H -1.62 -1.21 4.50
O -0.30 1.89 3.51
H -2.02 0.36 5.26
H 1.34 1.16 1.51
C -1.25 -0.21 4.74
H -0.93 -0.18 -0.03
H 1.22 -0.88 -3.63
O -2.20 0.66 2.47
H -0.05 -1.81 -4.29
F 1.19 -0.71 3.26
C 0.81 0.27 1.15
F -0.41 -1.56 2.06
H 3.31 -0.24 -1.40
C 0.63 -2.03 -1.01
C -0.83 1.95 -0.22
C -0.07 -3.00 -1.09
N 2.68 -1.00 -1.61
C -1.17 1.81 -1.73
C 0.22 -0.41 2.37

### C#C[C@]1(N)O[C@H](C(F)(F)S(C)(=O)=O)[C@H]2CC[C@@H](C(N)=O)[C@@H]21, C12H16F2N2O4S

Frequencies (harmonic, cm-1): 30, 31, 40, 55, 70, 75, 105, 125, 156, 173, 191, 201, 204, 226, 238, 245, 269, 296, 310, 320, 325, 343, 393, 415, 439, 441, 459, 476, 488, 524, 532, 559, 604, 609, 626, 645, 653, 667, 675, 688, 732, 760, 787, 813, 841, 881, 919, 950, 954, 967, 972, 976, 1023, 1031, 1044, 1072, 1091, 1111, 1132, 1139, 1151, 1164, 1178, 1196, 1217, 1229, 1241, 1266, 1278, 1302, 1305, 1324, 1332, 1352, 1362, 1368, 1380, 1392, 1398, 1421, 1442, 1456, 1464, 1503, 1519, 1660, 1663, 1754, 2179, 2996, 3036, 3046, 3054, 3065, 3066, 3082, 3134, 3145, 3169, 3192, 3459, 3498, 3505, 3592, 3691
Zero-point energy: 179.2 kcal/mol
Entropy at 298.15 K (vibrations below 60 cm^-1 counted as 60): 621.3 J/(mol K)
Rotational constants (GHz): 0.545, 0.197, 0.168

37
C#C[C@]1(N)O[C@H](C(F)(F)S(C)(=O)=O)[C@H]2CC[C@@H](C(N)=O)[C@@H]21
C 0.64 -1.17 1.96
C -0.14 4.05 -2.97
H 0.30 2.19 1.57
H 1.64 -1.44 1.61
H -0.80 -3.49 -1.43
F 0.81 1.09 -2.49
O -1.58 3.46 -0.86
H 0.75 3.69 -3.48
C -0.12 1.19 1.60
C -0.40 1.43 -2.02
C 0.65 0.26 2.58
C 1.17 -1.99 -1.03
H -1.89 -2.84 -0.40
C -0.87 0.50 -0.92
C -0.20 -1.76 -0.57
F -1.26 1.40 -3.07
H -1.04 3.92 -3.57
H -0.02 5.09 -2.68
C 2.31 -2.16 -1.39
C 0.02 0.42 0.30
H 0.21 0.23 3.57
N -0.15 -3.43 2.39
O 0.90 3.32 -0.70
S -0.31 3.17 -1.45
H 1.68 0.60 2.70
C 0.22 -2.25 2.95
H 1.06 0.46 -0.03
H -0.28 -3.54 1.39
O 0.25 -2.08 4.15
H -1.32 -1.05 1.07
C -0.27 -1.00 0.75
O -0.88 -0.83 -1.47
H -1.17 1.26 1.88
H -0.43 -4.17 3.01
N -0.90 -3.01 -0.55
H 3.31 -2.31 -1.71
H -1.89 0.80 -0.67

### C=CCC=C=CCP(C)C, C9H15P

Frequencies (harmonic, cm-1): 20, 32, 65, 85, 108, 171, 180, 198, 210, 250, 251, 276, 348, 369, 413, 539, 548, 640, 660, 708, 726, 765, 784, 830, 861, 906, 910, 923, 937, 952, 967, 994, 1021, 1044, 1132, 1156, 1188, 1234, 1245, 1294, 1312, 1319, 1327, 1334, 1448, 1456, 1461, 1463, 1469, 1478, 1481, 1484, 1691, 2018, 3027, 3030, 3038, 3042, 3086, 3096, 3117, 3118, 3123, 3123, 3141, 3142, 3146, 3152, 3236
Zero-point energy: 133.4 kcal/mol
Entropy at 298.15 K (vibrations below 60 cm^-1 counted as 60): 477.7 J/(mol K)
Rotational constants (GHz): 2.103, 0.474, 0.429

25
C=CCC=C=CCP(C)C
H 2.26 2.58 0.51
H -1.55 3.71 1.61
H -0.06 -5.11 -0.15
H -0.89 -2.26 -2.33
C 0.72 -1.04 -1.64
C -0.19 -3.04 -0.48
H -1.65 0.93 2.46
P 0.32 2.21 1.89
C 1.56 1.75 0.58
H -1.27 -1.26 -0.93
H 1.54 -1.50 -2.19
H -0.66 -4.60 -1.82
C -0.72 3.41 0.97
H -1.11 0.53 0.81
H -0.15 4.30 0.74
C 0.86 0.20 -1.22
C -0.50 -1.88 -1.39
C -0.31 -4.32 -0.83
H 0.18 -2.78 0.51
C 1.01 1.42 -0.77
H -0.26 -0.12 2.22
H 0.69 2.24 -1.40
H 2.11 0.90 0.98
H -1.13 2.99 0.05
C -0.78 0.75 1.83